## Computed conformers (isolated molecules, atoms numbered as in the SMILES, hydrogens last, ±0.004 eV)

### C/N=C(/[SiH3])COc1ccccc1

conformer,shape,ΔE (eV)
1,N2-C3-C5-O6 -178°; C3-C5-O6-C7 180°; C5-O6-C7-C8 0°,0.000
2,N2-C3-C5-O6 163°; C3-C5-O6-C7 -80°; C5-O6-C7-C8 -173°,0.023
3,N2-C3-C5-O6 39°; C3-C5-O6-C7 66°; C5-O6-C7-C8 6°,0.100
4,N2-C3-C5-O6 69°; C3-C5-O6-C7 179°; C5-O6-C7-C8 -177°,0.113

### O=C[C@H]1CN[C@H](F)C1

conformer,shape,ΔE (eV)
1,O1-C2-C3-C4 -127°,0.000
2,O1-C2-C3-C4 -6°,0.108
3,O1-C2-C3-C4 123°,0.114
4,O1-C2-C3-C4 -97°,0.120

16
O=C[C@H]1CN[C@H](F)C1 conformer 1, 0.000 eV
O -1.83 0.06 2.02
C -1.53 0.76 1.09
C -0.88 0.28 -0.19
C 0.38 1.11 -0.47
N 1.40 0.31 0.20
C 1.14 -1.04 -0.13
F 1.57 -1.33 -1.46
C -0.38 -1.17 -0.08
H -1.74 1.85 1.12
H -1.62 0.42 -0.98
H 0.54 1.20 -1.55
H 0.33 2.11 -0.04
H 2.35 0.59 0.01
H 1.69 -1.73 0.50
H -0.72 -1.80 -0.90
H -0.70 -1.60 0.86

16
O=C[C@H]1CN[C@H](F)C1 conformer 2, 0.108 eV
O 1.21 1.61 -2.06
C 1.55 1.09 -1.03
C 0.60 0.59 0.02
C -0.87 0.90 -0.24
N -1.56 -0.13 0.54
C -0.71 -1.22 0.84
F -0.43 -1.25 2.22
C 0.59 -0.95 0.11
H 2.62 0.93 -0.80
H 0.91 0.98 0.99
H -1.14 1.90 0.11
H -1.08 0.84 -1.31
H -2.49 -0.36 0.24
H -1.16 -2.18 0.63
H 0.53 -1.37 -0.89
H 1.45 -1.37 0.63

16
O=C[C@H]1CN[C@H](F)C1 conformer 3, 0.114 eV
O 0.00 0.95 -3.04
C -0.18 1.05 -1.85
C 0.17 -0.01 -0.84
C 1.12 0.53 0.24
N 0.83 -0.32 1.39
C -0.41 -0.99 1.25
F -0.20 -2.37 1.07
C -1.04 -0.43 -0.01
H -0.64 1.96 -1.42
H 0.61 -0.86 -1.35
H 2.16 0.45 -0.07
H 0.90 1.58 0.44
H 1.03 0.07 2.29
H -1.03 -0.92 2.14
H -1.63 0.45 0.26
H -1.69 -1.15 -0.50

16
O=C[C@H]1CN[C@H](F)C1 conformer 4, 0.120 eV
O -1.89 1.21 -0.67
C -1.62 0.80 0.43
C -0.23 0.42 0.88
C -0.10 -1.11 0.72
N 0.24 -1.32 -0.68
C 0.92 -0.15 -1.17
F 2.26 -0.44 -1.42
C 0.84 0.92 -0.08
H -2.42 0.62 1.18
H -0.09 0.73 1.91
H -1.00 -1.66 0.98
H 0.70 -1.47 1.37
H -0.55 -1.55 -1.25
H 0.50 0.17 -2.13
H 0.62 1.90 -0.49
H 1.81 0.95 0.42